Boat cut from gold, Au26, computed:

Root-mean-square spreads of the atoms along three axes (Å): as cut 3.9 × 2.6 × 1.0, relaxed 2.9 × 2.4 × 1.2

Energy released: 11.3 eV, error not measured

Chair cut from silicon carbide, C7H20Si7, heated, 1.5 ps at each temperature:

temperature (K),bonds left from before heating,pieces,outcome
300,100%,1,bends but holds
700,100%,1,bends but holds
1100,100%,1,bends but holds
1600,100%,1,bends but holds
2200,100%,1,bends but holds

Relaxed (Å):
Si -4.29 2.25 2.27
C -2.71 1.58 1.48
C -3.63 3.65 3.32
Si -1.85 0.21 2.47
Si -2.23 4.29 2.26
C -0.55 -0.60 1.36
C -1.57 2.71 1.48
Si 0.40 -2.05 2.13
Si -0.22 1.83 2.48
C 1.06 -3.21 0.81
C 0.60 0.54 1.37
Si 2.23 -2.24 -0.28
Si 2.04 -0.42 2.15
C 3.21 -1.08 0.83
H -5.21 2.79 1.24
H -5.01 1.22 3.04
H -2.93 1.24 0.46
H -4.38 4.41 3.57
H -3.23 3.25 4.26
H -2.69 -0.67 3.30
H -1.19 5.02 3.02
H -2.77 5.21 1.23
H -0.93 -0.83 0.35
H -1.22 2.92 0.47
H -0.29 -2.77 3.23
H 0.67 2.68 3.32
H 0.27 -3.69 0.23
H 1.63 -4.01 1.31
H 0.84 0.92 0.37
H 3.12 -3.12 -1.06
H 1.44 -1.43 -1.24
H 2.75 0.25 3.27
H 4.00 -1.66 1.33
H 3.69 -0.29 0.27

Mushroom cut from calcium oxide, Ca15O15:

Root-mean-square spreads of the atoms along three axes (Å): as cut 2.9 × 2.1 × 1.8, relaxed 3.1 × 2.1 × 1.2

Energy released: 17.7 eV, ±2%

Tree cut from table salt, Na16Cl16, heated, 1.5 ps at each temperature:

| temperature (K) | bonds left from before heating | pieces | outcome |
| --- | --- | --- | --- |
| 300 | 93% | 1 | bends but holds |
| 700 | 86% | 1 | bends but holds |
| 1100 | 55% | 1 | loses its order |
| 1600 | 40% | 1 | loses its order |
| 2200 | 29% | 2 | loses its order and sheds a piece |

Pieces at the end of 2200 K: Na15Cl15 and NaCl

Relaxed (Å):
Cl (-4.47, -2.17, 3.44); Na (-3.93, 4.98, 3.47); Na (-3.41, -2.74, 5.62); Cl (-2.13, -3.35, 7.72); Cl (-2.62, -0.18, 0.30); Na (-2.90, -0.21, 3.00); Cl (-2.53, 0.09, 5.92); Na (-2.35, -0.93, 8.45); Cl (-3.22, -0.09, 10.78); Na (-2.49, 2.35, 0.31); Cl (-2.83, 2.77, 2.92); Na (-2.68, 2.71, 6.08); Cl (-2.01, 3.54, 8.77); Na (-2.76, 2.44, 11.05); Cl (-3.33, 5.41, 5.84); Na (-1.04, 5.21, 7.03); Na (-0.10, 0.12, 0.51); Cl (0.30, 0.03, 3.13); Na (0.14, 0.23, 5.96); Cl (0.29, 0.02, 8.92); Na (-0.72, -0.23, 11.42); Cl (0.06, 2.73, 0.25); Na (0.28, 2.83, 2.92); Cl (-0.01, 3.17, 5.66); Na (0.38, 2.68, 9.62); Cl (-0.36, 2.24, 12.11); Cl (2.89, 0.18, 6.00); Na (2.85, 0.53, 8.55); Na (2.69, 2.96, 5.95); Cl (2.76, 3.12, 8.59); Na (2.88, 0.50, 3.44); Cl (2.95, 3.05, 3.34)